Conformers of Cn1cnc(N)c1NC(=O)c1nc2c(o1)CCN2 (calculated, gas phase, atoms numbered as in the SMILES, hydrogens last, machine-learned potential, ±0.1 kcal/mol)

conformer: shape | relative energy (kcal/mol)
1: N4-C5-N6-H23 -11°; C5-C7-N8-C9 -41°; C7-N8-C9-O10 -5°; N8-C9-C11-N12 -2°; hydrogen bond N6-H···O10 2.15 Å | 0.00
2: N4-C5-N6-H23 16°; C5-C7-N8-C9 115°; C7-N8-C9-O10 5°; N8-C9-C11-N12 0° | 0.22
3: N4-C5-N6-H23 24°; C5-C7-N8-C9 -111°; C7-N8-C9-O10 -3°; N8-C9-C11-N12 0° | 1.25
4: N4-C5-N6-H23 -11°; C5-C7-N8-C9 -117°; C7-N8-C9-O10 -5°; N8-C9-C11-N12 174° | 3.35